Geometry, calculated (isolated molecules, Å, at the energy minimum)

24
C8H14O2
H -0.983 0.568 -2.652
H 0.440 3.861 1.671
O -0.525 1.772 2.689
H 0.963 -0.718 -1.865
H -0.966 -1.970 0.125
H -1.681 0.392 0.835
H 2.046 -2.322 -0.230
H 0.819 -3.524 -0.633
C 0.226 3.143 0.886
H -0.347 -1.835 -2.245
H 1.330 -0.044 0.640
H 0.248 -0.725 1.860
C -0.034 -1.046 -1.558
H 1.130 2.902 0.328
H -2.015 -0.205 -1.437
C 1.049 -2.686 0.025
C 0.024 -1.573 -0.128
C 0.314 -0.413 0.817
O -0.634 1.168 -0.764
C -0.342 1.897 1.498
C -0.992 0.126 -1.659
C -0.668 0.731 0.580
H 1.078 -3.054 1.050
H -0.480 3.554 0.166

Structure: CC(=O)[C@@H]1C[C@H](C)CCO1